Electron affinities of radicals, calculated (gas phase, 298.15 K, ±0.6 kcal/mol)

radical	anion	electron affinity (kcal/mol)
[NH]Cc1cc2ccc(Cl)cc2o1	[NH-]Cc1cc2ccc(Cl)cc2o1	30.9
COOC1CCCC1C[O]	COOC1CCCC1C[O-]	49.7
COC(=O)c1cccc(C(=O)OCC[O])c1	COC(=O)c1cccc(C(=O)OCC[O-])c1	52.6
[CH2]C(=O)OC1CC(=O)N(Cl)C1	[CH2-]C(=O)OC1CC(=O)N(Cl)C1	53.0
[CH2]C(=O)OCN(C)N=O	[CH2-]C(=O)OCN(C)N=O	55.7
[CH2]C(=O)Nc1cccc2cc(Br)[nH]c12	[CH2-]C(=O)Nc1cccc2cc(Br)[nH]c12	56.7
CC(=O)OC1[CH]C(=O)N(Cl)C1	CC(=O)OC1[CH-]C(=O)N(Cl)C1	59.9
CP(C)CC(C=O)=N[O]	CP(C)CC(C=O)=N[O-]	60.8
CC([CH]C(=O)O)OC(=O)CS(C)(=O)=O	CC([CH-]C(=O)O)OC(=O)CS(C)(=O)=O	62.7
[CH2]S(=O)(=O)CC(=O)OC(C)CC(=O)O	[CH2-]S(=O)(=O)CC(=O)OC(C)CC(=O)O	63.8
CC(=O)[N]c1cccc2cc(Br)[nH]c12	CC(=O)[N-]c1cccc2cc(Br)[nH]c12	67.5
CC(=O)Nc1cccc2c1[N]C(Br)=C2	CC(=O)Nc1cccc2cc(Br)[n-]c12	69.9
CC(CC(=O)O)OC(=O)[CH]S(C)(=O)=O	CC(CC(=O)O)OC(=O)[CH-]S(C)(=O)=O	74.5
CC(C)C(=CC1=NC=N[N]1)c1cccs1	CC(C)C(=Cc1ncn[n-]1)c1cccs1	74.6
CC(C)c1cccc([N]C(=O)C[N+](=O)[O-])c1	CC(C)c1cccc([N-]C(=O)C[N+](=O)[O-])c1	76.0
CC(CC([O])=O)OC(=O)CS(C)(=O)=O	CC(CC(=O)[O-])OC(=O)CS(C)(=O)=O	89.4